## Conformers (calculated, isolated molecules, atoms numbered as in the SMILES, hydrogens last, ±0.4 kJ/mol)

### C[C@H](/C=N/O)O[C@@H]1CC[C@H](NO)C[C@@H]1C=O

conformer: shape, ΔE (kJ/mol)
- 1: C1-C2-C3-N4 113°; C3-N4-O5-H22 180°; C1-C2-O6-C7 -147°; C2-O6-C7-C8 -69°; C9-C10-N11-O12 171°; O6 on C7 equatorial; N11 on C10 axial; C15 on C14 axial; hydrogen bond O12-H···O16 1.98 Å, 0.0
- 2: C1-C2-C3-N4 117°; C3-N4-O5-H22 180°; C1-C2-O6-C7 -143°; C2-O6-C7-C8 -70°; C9-C10-N11-O12 165°; O6 on C7 axial; N11 on C10 equatorial; C15 on C14 equatorial, 8.1
- 3: C1-C2-C3-N4 117°; C3-N4-O5-H22 -180°; C1-C2-O6-C7 -91°; C2-O6-C7-C8 -86°; C9-C10-N11-O12 165°; O6 on C7 axial; N11 on C10 equatorial; C15 on C14 equatorial, 11.1
- 4: C1-C2-C3-N4 124°; C3-N4-O5-H22 179°; C1-C2-O6-C7 -170°; C2-O6-C7-C8 -99°; C9-C10-N11-O12 -54°; O6 on C7 axial; N11 on C10 equatorial; C15 on C14 equatorial, 11.3
- 5: C1-C2-C3-N4 117°; C3-N4-O5-H22 -180°; C1-C2-O6-C7 -90°; C2-O6-C7-C8 -86°; C9-C10-N11-O12 -177°; O6 on C7 axial; N11 on C10 equatorial; C15 on C14 equatorial, 11.9

### C[C@H](/C=N/O)O[C@@H]1CC[C@@H](NO)C[C@@H]1C=O

- 1: C1-C2-C3-N4 126°; C3-N4-O5-H22 179°; C1-C2-O6-C7 -163°; C2-O6-C7-C8 -149°; C9-C10-N11-O12 177°; O6 on C7 equatorial; N11 on C10 equatorial; C15 on C14 axial, 0.0
- 2: C1-C2-C3-N4 8°; C3-N4-O5-H22 179°; C1-C2-O6-C7 -87°; C2-O6-C7-C8 -86°; C9-C10-N11-O12 -72°; O6 on C7 equatorial; N11 on C10 equatorial; C15 on C14 axial, 4.1
- 3: C1-C2-C3-N4 125°; C3-N4-O5-H22 179°; C1-C2-O6-C7 -169°; C2-O6-C7-C8 -102°; C9-C10-N11-O12 -172°; O6 on C7 axial; N11 on C10 axial; C15 on C14 equatorial, 6.2
- 4: C1-C2-C3-N4 15°; C3-N4-O5-H22 179°; C1-C2-O6-C7 -152°; C2-O6-C7-C8 -152°; C9-C10-N11-O12 -72°; O6 on C7 equatorial; N11 on C10 equatorial; C15 on C14 axial, 6.8
- 5: C1-C2-C3-N4 -115°; C3-N4-O5-H22 -179°; C1-C2-O6-C7 -140°; C2-O6-C7-C8 -63°; C9-C10-N11-O12 177°; O6 on C7 equatorial; N11 on C10 equatorial; C15 on C14 axial, 12.8

### C[C@H](/C=N/O)O[C@H]1CCC[C@]2(NC(=O)C3CCCC3)CCC[C@H]12

- 1: C1-C2-C3-N4 126°; C3-N4-O5-H29 180°; C1-C2-O6-C7 -164°; C2-O6-C7-C8 82°; C10-C11-N12-C13 -68°; O6 on C7 axial; N12 on C11 axial; C20 on C11 equatorial; C22 on C23 axial; hydrogen bond N12-H···O6 2.11 Å, 0.0
- 2: C1-C2-C3-N4 7°; C3-N4-O5-H29 179°; C1-C2-O6-C7 -113°; C2-O6-C7-C8 70°; C10-C11-N12-C13 -64°; O6 on C7 axial; N12 on C11 axial; C20 on C11 equatorial; C22 on C23 axial; hydrogen bond N12-H···O6 2.09 Å, 7.7
- 3: C1-C2-C3-N4 130°; C3-N4-O5-H29 179°; C1-C2-O6-C7 -162°; C2-O6-C7-C8 89°; C10-C11-N12-C13 -61°; O6 on C7 equatorial; N12 on C11 equatorial; C20 on C11 axial; C22 on C23 equatorial, 9.9
- 4: C1-C2-C3-N4 10°; C3-N4-O5-H29 179°; C1-C2-O6-C7 -146°; C2-O6-C7-C8 82°; C10-C11-N12-C13 -64°; O6 on C7 axial; N12 on C11 axial; C20 on C11 equatorial; C22 on C23 axial; hydrogen bond N12-H···O6 2.12 Å, 9.9
- 5: C1-C2-C3-N4 130°; C3-N4-O5-H29 179°; C1-C2-O6-C7 -163°; C2-O6-C7-C8 89°; C10-C11-N12-C13 -60°; O6 on C7 equatorial; N12 on C11 equatorial; C20 on C11 axial; C22 on C23 equatorial, 11.6

### C[C@H](/C=N/O)ON(C#N)c1nc(B(O)O)ns1

- 1: C1-C2-C3-N4 131°; C3-N4-O5-H23 -180°; C1-C2-O6-N7 -172°; C2-O6-N7-C8 92°; O6-N7-C10-N11 -167°, 0.0
- 2: C1-C2-C3-N4 128°; C3-N4-O5-H23 -178°; C1-C2-O6-N7 -171°; C2-O6-N7-C8 -105°; O6-N7-C10-N11 169°, 5.0
- 3: C1-C2-C3-N4 6°; C3-N4-O5-H23 180°; C1-C2-O6-N7 -73°; C2-O6-N7-C8 106°; O6-N7-C10-N11 -170°, 7.2
- 4: C1-C2-C3-N4 -111°; C3-N4-O5-H23 177°; C1-C2-O6-N7 -168°; C2-O6-N7-C8 -118°; O6-N7-C10-N11 173°, 16.4
- 5: C1-C2-C3-N4 127°; C3-N4-O5-H23 -177°; C1-C2-O6-N7 -172°; C2-O6-N7-C8 -105°; O6-N7-C10-N11 169°, 31.9

### C[C@H](/C=N\O)ON(C#N)c1nc(B(O)O)ns1

- 1: C1-C2-C3-N4 143°; C3-N4-O5-H23 -179°; C1-C2-O6-N7 -178°; C2-O6-N7-C8 -113°; O6-N7-C10-N11 -14°, 0.0
- 2: C1-C2-C3-N4 154°; C3-N4-O5-H23 -178°; C1-C2-O6-N7 67°; C2-O6-N7-C8 -101°; O6-N7-C10-N11 166°, 2.6
- 3: C1-C2-C3-N4 161°; C3-N4-O5-H23 179°; C1-C2-O6-N7 65°; C2-O6-N7-C8 101°; O6-N7-C10-N11 -167°, 4.3
- 4: C1-C2-C3-N4 85°; C3-N4-O5-H23 177°; C1-C2-O6-N7 -174°; C2-O6-N7-C8 100°; O6-N7-C10-N11 32°, 25.4

### C[C@H](/C=N/O)Oc1c(F)nnnc1N[C@H](O)C=O

- 1: C1-C2-C3-N4 -124°; C3-N4-O5-H24 179°; C1-C2-O6-C7 -135°; C2-O6-C7-C8 72°; N12-C13-N14-C15 -5°; hydrogen bond O5-H···O18 2.10 Å; hydrogen bond N14-H···N4 1.94 Å; hydrogen bond O16-H···N12 2.10 Å, 0.0
- 2: C1-C2-C3-N4 -115°; C3-N4-O5-H24 170°; C1-C2-O6-C7 -170°; C2-O6-C7-C8 60°; N12-C13-N14-C15 -13°; hydrogen bond O5-H···O18 1.96 Å; hydrogen bond O16-H···N12 2.15 Å, 1.4
- 3: C1-C2-C3-N4 122°; C3-N4-O5-H24 -179°; C1-C2-O6-C7 -119°; C2-O6-C7-C8 45°; N12-C13-N14-C15 2°; hydrogen bond O16-H···N12 2.22 Å, 13.6
- 4: C1-C2-C3-N4 9°; C3-N4-O5-H24 180°; C1-C2-O6-C7 -62°; C2-O6-C7-C8 -28°; N12-C13-N14-C15 -16°; hydrogen bond O16-H···O18 2.01 Å, 23.5